**Tautomeric equilibria (computed, isolated molecules, 298.15 K, machine-learned potential, ±0.5 kcal/mol)**

tautomer A: tautomer B, ΔH (A to B) (kcal/mol), ΔG (A to B) (kcal/mol), B at equilibrium (%)
NN1CC(S)C=C1O: NN1CC(S)CC1=O, -22.0, -22.7, >99
NN1CC([N+](=O)[O-])C=C1O: NN1CC([N+](=O)[O-])CC1=O, -21.2, -21.5, >99
NN1CC(=[N+]([O-])O)C=C1O: NN1CC([N+](=O)[O-])CC1=O, -27.3, -27.6, >99
NN1CC(=[N+]([O-])O)CC1=O: NN1CC([N+](=O)[O-])CC1=O, -10.4, -9.2, >99
NN1CC(c2ccccc2)C=C1O: NN1CC(c2ccccc2)CC1=O, -23.4, -24.2, >99